Vibrations (calculated, gas phase, harmonic)

OC/C(O)=C\F, C3H5FO2

Harmonic vibrations (cm^-1): 95, 215, 271, 298, 340, 438, 520, 560, 638, 802, 861, 980, 1059, 1137, 1200, 1265, 1300, 1366, 1397, 1428, 1506, 1774, 3072, 3128, 3247, 3771, 3832
Zero-point energy: 52.2 kcal/mol
Entropy at 298.15 K (vibrations below 60 cm^-1 counted as 60): 331.7 J/(mol K)
Rotational constants (GHz): 5.730, 2.550, 1.870

C=C[C@@]1(P(C)C)CC[C@@H](CO[C@@H]2CO[C@H]3C[C@H]3C2)C1, C16H27O2P

Harmonic vibrations (cm^-1): 10, 29, 44, 63, 74, 81, 98, 117, 152, 180, 204, 211, 215, 240, 250, 258, 264, 300, 310, 318, 330, 336, 393, 412, 433, 448, 480, 505, 536, 546, 623, 667, 690, 691, 727, 754, 768, 818, 822, 826, 848, 862, 867, 886, 887, 911, 916, 925, 942, 950, 966, 985, 998, 1006, 1030, 1033, 1037, 1043, 1050, 1077, 1086, 1099, 1108, 1115, 1123, 1144, 1164, 1167, 1176, 1196, 1226, 1238, 1244, 1255, 1261, 1276, 1297, 1305, 1311, 1324, 1326, 1331, 1334, 1337, 1354, 1360, 1379, 1384, 1392, 1416, 1421, 1449, 1451, 1464, 1470, 1479, 1483, 1489, 1490, 1497, 1500, 1510, 1510, 1518, 1672, 2990, 2997, 3010, 3025, 3026, 3028, 3029, 3037, 3037, 3048, 3070, 3076, 3085, 3099, 3113, 3117, 3118, 3120, 3124, 3127, 3133, 3142, 3152, 3154, 3168, 3236, 3237
Zero-point energy: 254.6 kcal/mol
Entropy at 298.15 K (vibrations below 60 cm^-1 counted as 60): 611.4 J/(mol K)
Rotational constants (GHz): 0.755, 0.157, 0.143

CC(=O)Nc1cccc(C(=O)OCO)c1, C10H11NO4

Harmonic vibrations (cm^-1): 17, 30, 42, 69, 84, 94, 162, 178, 204, 247, 254, 312, 346, 397, 434, 486, 526, 531, 546, 551, 591, 616, 665, 696, 729, 776, 827, 832, 885, 913, 948, 962, 999, 1011, 1013, 1029, 1058, 1073, 1113, 1126, 1146, 1189, 1245, 1264, 1311, 1324, 1336, 1352, 1403, 1421, 1448, 1465, 1480, 1497, 1521, 1526, 1576, 1639, 1661, 1754, 1767, 3053, 3075, 3126, 3173, 3178, 3182, 3197, 3228, 3256, 3632, 3796
Zero-point energy: 128.1 kcal/mol
Entropy at 298.15 K (vibrations below 60 cm^-1 counted as 60): 506.6 J/(mol K)
Rotational constants (GHz): 1.704, 0.245, 0.217

C/C=N/OC(C)=O, C4H7NO2

Harmonic vibrations (cm^-1): 81, 100, 158, 192, 204, 312, 365, 422, 535, 572, 620, 849, 912, 939, 1016, 1030, 1068, 1085, 1163, 1263, 1358, 1408, 1425, 1472, 1484, 1487, 1488, 1701, 1835, 3049, 3074, 3116, 3133, 3151, 3155, 3183
Zero-point energy: 69.2 kcal/mol
Entropy at 298.15 K (vibrations below 60 cm^-1 counted as 60): 365.7 J/(mol K)
Rotational constants (GHz): 8.056, 1.320, 1.150

C=C[C@@H]1CC[C@@](N)([Si](C)(C)C)CC[C@H]1C(N)=O, C13H26N2OSi

Harmonic vibrations (cm^-1): 36, 45, 49, 57, 72, 121, 137, 144, 157, 164, 175, 188, 195, 204, 215, 220, 233, 248, 253, 280, 299, 307, 323, 336, 357, 365, 426, 452, 484, 501, 513, 567, 613, 640, 660, 677, 686, 693, 695, 750, 759, 765, 792, 841, 852, 857, 861, 875, 879, 936, 942, 946, 958, 1002, 1020, 1036, 1050, 1062, 1088, 1095, 1115, 1131, 1138, 1152, 1203, 1223, 1249, 1269, 1285, 1287, 1293, 1295, 1308, 1322, 1334, 1338, 1369, 1371, 1374, 1386, 1392, 1424, 1459, 1460, 1461, 1463, 1471, 1471, 1478, 1485, 1495, 1503, 1513, 1627, 1646, 1690, 1761, 3002, 3005, 3014, 3024, 3025, 3026, 3030, 3033, 3040, 3046, 3057, 3076, 3098, 3103, 3104, 3106, 3110, 3111, 3113, 3120, 3144, 3234, 3467, 3556, 3596, 3736
Zero-point energy: 236.4 kcal/mol
Entropy at 298.15 K (vibrations below 60 cm^-1 counted as 60): 624.6 J/(mol K)
Rotational constants (GHz): 0.754, 0.241, 0.219